**Conformers, calculated (gas phase, atoms numbered as in the SMILES, hydrogens last, ±0.4 kJ/mol)**

**NCc1nc2nsnc2nc1/C=C(\C=N\O)c1nnn[nH]1**

conformer: shape | ΔE (kJ/mol)
1: H22-N1-C2-C3 168°; N1-C2-C3-N4 108°; N10-C11-C12-C13 24°; C12-C13-C14-N15 -177°; C14-N15-O16-H28 -180°; hydrogen bond N21-H···N15 2.12 Å | 0.00
2: H22-N1-C2-C3 76°; N1-C2-C3-N4 -116°; N10-C11-C12-C13 20°; C12-C13-C14-N15 -179°; C14-N15-O16-H28 -179°; hydrogen bond N21-H···N15 2.12 Å | 0.96
3: H22-N1-C2-C3 -59°; N1-C2-C3-N4 -3°; N10-C11-C12-C13 20°; C12-C13-C14-N15 -179°; C14-N15-O16-H28 -180°; hydrogen bond N21-H···N15 2.12 Å | 1.83
4: H22-N1-C2-C3 -159°; N1-C2-C3-N4 15°; N10-C11-C12-C13 -21°; C12-C13-C14-N15 178°; C14-N15-O16-H28 179°; hydrogen bond N21-H···N15 2.13 Å | 3.80

**NCc1ncc(/C=C\c2ccccc2)nn1**

1: H17-N1-C2-C3 -54°; N1-C2-C3-N4 54°; C5-C6-C7-C8 35°; C7-C8-C9-C10 -136° | 0.00
2: H17-N1-C2-C3 -54°; N1-C2-C3-N4 57°; C5-C6-C7-C8 -35°; C7-C8-C9-C10 139° | 0.06
3: H17-N1-C2-C3 -55°; N1-C2-C3-N4 61°; C5-C6-C7-C8 36°; C7-C8-C9-C10 46° | 0.07
4: H17-N1-C2-C3 57°; N1-C2-C3-N4 -44°; C5-C6-C7-C8 35°; C7-C8-C9-C10 45° | 2.88

**NCc1ncc(/C=N\c2ccccc2)c(Br)n1**

1: H18-N1-C2-C3 -63°; N1-C2-C3-N4 167°; C5-C6-C7-N8 42°; C7-N8-C9-C10 -123° | 0.00
2: H18-N1-C2-C3 -65°; N1-C2-C3-N4 154°; C5-C6-C7-N8 44°; C7-N8-C9-C10 59° | 0.12
3: H18-N1-C2-C3 -50°; N1-C2-C3-N4 -152°; C5-C6-C7-N8 46°; C7-N8-C9-C10 59° | 0.20
4: H18-N1-C2-C3 -57°; N1-C2-C3-N4 3°; C5-C6-C7-N8 46°; C7-N8-C9-C10 -124° | 0.32
5: H18-N1-C2-C3 50°; N1-C2-C3-N4 151°; C5-C6-C7-N8 45°; C7-N8-C9-C10 -125° | 2.98

**NCc1ncc2c(n1)CCCC2**

1: H13-N1-C2-C3 48°; N1-C2-C3-N4 151° | 0.00
2: H13-N1-C2-C3 -66°; N1-C2-C3-N4 -34° | 0.03
3: H13-N1-C2-C3 -46°; N1-C2-C3-N4 -151° | 2.59
4: H13-N1-C2-C3 -47°; N1-C2-C3-N4 35° | 2.75

**NCc1ncc2cc(Br)ccc2n1**

1: H14-N1-C2-C3 -57°; N1-C2-C3-N4 179° | 0.00
2: H14-N1-C2-C3 62°; N1-C2-C3-N4 54° | 1.05
3: H14-N1-C2-C3 39°; N1-C2-C3-N4 162° | 3.54
4: H14-N1-C2-C3 -59°; N1-C2-C3-N4 50° | 4.73

**NCc1ncc2cncc(C(F)(F)F)c2n1**

1: H17-N1-C2-C3 58°; N1-C2-C3-N4 180°; C9-C10-C11-F12 120° | 0.00
2: H17-N1-C2-C3 -63°; N1-C2-C3-N4 -54°; C9-C10-C11-F12 -120° | 3.12
3: H17-N1-C2-C3 43°; N1-C2-C3-N4 158°; C9-C10-C11-F12 119° | 4.00
4: H17-N1-C2-C3 -177°; N1-C2-C3-N4 44°; C9-C10-C11-F12 119° | 6.45